Bond lengths and angles (calculated, isolated molecules, atoms numbered as in the SMILES, hydrogens last)

**CCO[C@@H]1C[C@H](B(O)OC(=O)OC)CN1**

bond	length (Å)
C1-C2	1.509
C2-O3	1.417
O3-C4	1.408
C4-C5	1.543
C5-C6	1.540
C6-B7	1.563
B7-O8	1.342
B7-O9	1.414
O9-C10	1.330
C10=O11	1.211
C10-O12	1.322
O12-C13	1.434
C6-C14	1.539
C14-N15	1.466
N15-C4	1.458

angle	value (degrees)
C1-C2-O3	108.0
C2-O3-C4	112.9
O3-C4-C5	106.9
O3-C4-N15	111.9
C5-C4-N15	107.3
C4-C5-C6	105.2
C5-C6-B7	113.7
C5-C6-C14	100.6
B7-C6-C14	115.1
C6-B7-O8	122.8
C6-B7-O9	115.2
O8-B7-O9	122.0
B7-O9-C10	123.0
O9-C10-O11	126.2

**CCO[C@@H]1C[C@@](C#Cc2cnc[nH]2)(/C=N/c2ccsc2)CC[C@@H]1F**

bond	length (Å)
C1-C2	1.509
C2-O3	1.416
O3-C4	1.408
C4-C5	1.518
C5-C6	1.542
C6-C7	1.468
C7#C8	1.210
C8-C9	1.413
C9:C10	1.375
C10:N11	1.370
N11:C12	1.313
C12:N13	1.356
C6-C14	1.516
C14=N15	1.271
N15-C16	1.406
C16:C17	1.431
C17:C18	1.363
C18:S19	1.713
S19:C20	1.706
C6-C21	1.536
C21-C22	1.525
C22-C23	1.514
C23-F24	1.394
C23-C4	1.522
N13:C9	1.380
C20:C16	1.370

angle	value (degrees)
C1-C2-O3	107.8
C2-O3-C4	114.4
O3-C4-C5	106.4
O3-C4-C23	113.7
C5-C4-C23	110.6
C4-C5-C6	111.7
C5-C6-C7	108.6
C5-C6-C14	109.0
C5-C6-C21	110.1
C7-C6-C14	105.6
C7-C6-C21	110.4
C14-C6-C21	112.9
C6-C7-C8	178.1
C7-C8-C9	179.6

**CCO[C@@H]1C[C@@](C#Cc2cnc[nH]2)(/C=N\c2ccsc2)CC[C@@H]1F**

bond	length (Å)
C1-C2	1.509
C2-O3	1.421
O3-C4	1.416
C4-C5	1.527
C5-C6	1.546
C6-C7	1.465
C7#C8	1.209
C8-C9	1.413
C9:C10	1.375
C10:N11	1.371
N11:C12	1.314
C12:N13	1.355
C6-C14	1.536
C14=N15	1.269
N15-C16	1.406
C16:C17	1.426
C17:C18	1.364
C18:S19	1.711
S19:C20	1.711
C6-C21	1.545
C21-C22	1.523
C22-C23	1.509
C23-F24	1.392
C23-C4	1.519
N13:C9	1.379
C20:C16	1.369

angle	value (degrees)
C1-C2-O3	107.6
C2-O3-C4	113.7
O3-C4-C5	109.5
O3-C4-C23	110.9
C5-C4-C23	110.1
C4-C5-C6	114.1
C5-C6-C7	112.3
C5-C6-C14	111.7
C5-C6-C21	108.9
C7-C6-C14	108.2
C7-C6-C21	109.2
C14-C6-C21	106.3
C6-C7-C8	177.9
C7-C8-C9	173.4

**CCO[C@@H]1C[C@@](C#Cc2cnc[nH]2)(/C=N\c2ccsc2)CC[C@H]1F**

bond	length (Å)
C1-C2	1.508
C2-O3	1.418
O3-C4	1.410
C4-C5	1.526
C5-C6	1.541
C6-C7	1.465
C7#C8	1.211
C8-C9	1.414
C9:C10	1.375
C10:N11	1.370
N11:C12	1.313
C12:N13	1.356
C6-C14	1.537
C14=N15	1.270
N15-C16	1.403
C16:C17	1.427
C17:C18	1.363
C18:S19	1.711
S19:C20	1.711
C6-C21	1.543
C21-C22	1.524
C22-C23	1.515
C23-F24	1.388
C23-C4	1.511
N13:C9	1.380
C20:C16	1.372

angle	value (degrees)
C1-C2-O3	108.0
C2-O3-C4	113.4
O3-C4-C5	110.5
O3-C4-C23	107.7
C5-C4-C23	109.9
C4-C5-C6	112.9
C5-C6-C7	110.5
C5-C6-C14	115.4
C5-C6-C21	107.3
C7-C6-C14	107.1
C7-C6-C21	109.4
C14-C6-C21	107.0
C6-C7-C8	179.1
C7-C8-C9	178.6

**CCO[C@H]1C[C@@H](C#N)[C@H](C(=O)c2ccccc2)C1**

bond	length (Å)
C1-C2	1.508
C2-O3	1.418
O3-C4	1.413
C4-C5	1.526
C5-C6	1.541
C6-C7	1.463
C7#N8	1.157
C6-C9	1.553
C9-C10	1.517
C10=O11	1.216
C10-C12	1.493
C12:C13	1.398
C13:C14	1.386
C14:C15	1.393
C15:C16	1.389
C16:C17	1.391
C9-C18	1.550
C18-C4	1.518
C17:C12	1.396

angle	value (degrees)
C1-C2-O3	107.7
C2-O3-C4	114.7
O3-C4-C5	112.2
O3-C4-C18	105.6
C5-C4-C18	102.1
C4-C5-C6	103.3
C5-C6-C7	111.1
C5-C6-C9	105.4
C7-C6-C9	111.3
C6-C7-N8	179.1
C6-C9-C10	112.3
C6-C9-C18	105.2
C10-C9-C18	110.2
C9-C10-O11	120.9